**Electron affinities of radicals, computed (isolated molecules, 298.15 K, ±2 kJ/mol)**

radical,anion,electron affinity (kJ/mol)
COC(=O)NC(=S)[N]OC(F)(F)F,COC(=O)NC(=S)[N-]OC(F)(F)F,328.7
COC(=O)[N]C(=S)NOC(F)(F)F,COC(=O)[N-]C(=S)NOC(F)(F)F,333.3